Reaction enthalpies from bond strengths (computed, gas phase, 298.15 K, bond dissociation enthalpies in kJ/mol, ±2 kJ/mol):

CC(=O)NC(C)CCBr + chlorine (ClCl) → chloromethane (CCl) + CC(=O)NC(Cl)CCBr; broken C-C in CC(=O)NC(C)CCBr 350, Cl-Cl in chlorine (ClCl) 242; formed C-Cl in chloromethane (CCl) 350, C-Cl in CC(=O)NC(Cl)CCBr 327; ΔH 592 - 677 = -85 kJ/mol

CC(=O)NC(C)CCC=O + bromine (BrBr) → O=CBr + CC(=O)NC(C)CCBr; broken C-C in CC(=O)NC(C)CCC=O 358, Br-Br in bromine (BrBr) 192; formed C-Br in O=CBr 283, C-Br in CC(=O)NC(C)CCBr 298; ΔH 550 - 581 = -31 kJ/mol

CC(=O)NC(C)CCCO + hydrogen fluoride (F) → CC(=O)NF + CCCCCO; broken N-C in CC(=O)NC(C)CCCO 417, F-H in hydrogen fluoride (F) 570; formed N-F in CC(=O)NF 301, C-H in CCCCCO 412; ΔH 987 - 713 = 274 kJ/mol

CC(=O)NC(C)CCCc1ccccc1 + water (O) → CC(=O)NO + CCCCCc1ccccc1; broken N-C in CC(=O)NC(C)CCCc1ccccc1 403, O-H in water (O) 496; formed N-O in CC(=O)NO 294, C-H in CCCCCc1ccccc1 411; ΔH 899 - 705 = 194 kJ/mol